Computed forces (±9 meV/Å), one bond to hydrogen stretched or pressed. Atoms in the order of the SMILES, hydrogens last

molecule                       bond     relaxed length (Å)  length (Å)  force on H, away from its neighbour (meV/Å)  energy above the relaxed shape (meV)
C=C/C=C(/C(=O)C=O)c1ccc(C)cc1  C13–H24  1.088               1.002       3746                                         150